Calculated positions (nm), relaxed molecules. Atoms in the order of the SMILES, hydrogens last

**C=CO[C@@H](/C=C/Cl)[C@@H]1CO1**

atom	x (nm)	y (nm)	z (nm)
C1	-0.1540	-0.0701	-0.2054
C2	-0.0402	-0.0024	-0.2193
O3	0.0433	0.0424	-0.1218
C4	-0.0007	0.0300	0.0124
C5	0.0220	-0.1073	0.0693
C6	0.0916	-0.2011	0.0062
Cl7	0.1194	-0.3570	0.0744
C8	0.0768	0.1317	0.0913
C9	0.0203	0.1898	0.2127
O10	0.0253	0.2643	0.0907
H11	-0.1935	-0.1015	-0.1101
H12	-0.2088	-0.0961	-0.2945
H13	-0.0013	0.0252	-0.3163
H14	-0.1069	0.0562	0.0184
H15	-0.0188	-0.1267	0.1676
H16	0.1340	-0.1877	-0.0921
H17	0.1845	0.1245	0.0812
H18	-0.0794	0.1608	0.2440
H19	0.0864	0.2247	0.2908

Angles: C1–C2–O3 128°, C2–O3–C4 117°, O3–C4–C5 113°, O3–C4–C8 106°, C5–C4–C8 110°, C4–C5–C6 123°, C5–C6–Cl7 122°, C4–C8–C9 120°, C4–C8–O10 116°, C9–C8–O10 59°, C8–C9–O10 59°, C8–O10–C9 62°

C4 [C@@H]: H14, C5, C8 clockwise seen from O3
C5=C6 E: C4 and Cl7 on opposite sides

**CC(=O)CO/C=C/P(C)C**

atom	x (nm)	y (nm)	z (nm)
C1	-0.0350	-0.2067	0.2142
C2	-0.1232	-0.2004	0.0929
O3	-0.1224	-0.2842	0.0057
C4	-0.2223	-0.0849	0.0841
O5	-0.1812	0.0315	0.1531
C6	-0.0810	0.1022	0.0955
C7	-0.0131	0.0728	-0.0162
P8	0.1179	0.1847	-0.0708
C9	0.2538	0.0630	-0.0932
C10	0.0698	0.2042	-0.2472
H11	0.0341	-0.1225	0.2134
H12	-0.0949	-0.1981	0.3048
H13	0.0202	-0.3002	0.2136
H14	-0.2433	-0.0640	-0.0209
H15	-0.3145	-0.1169	0.1328
H16	-0.0592	0.1908	0.1534
H17	-0.0347	-0.0166	-0.0739
H18	0.2225	-0.0225	-0.1533
H19	0.3381	0.1116	-0.1423
H20	0.2871	0.0275	0.0042
H21	0.0512	0.1080	-0.2951
H22	0.1498	0.2553	-0.3006
H23	-0.0200	0.2653	-0.2538

Angles: C1–C2–O3 123°, C1–C2–C4 117°, O3–C2–C4 119°, C2–C4–O5 114°, C4–O5–C6 116°, O5–C6–C7 128°, C6–C7–P8 119°, C7–P8–C9 99°, C7–P8–C10 100°, C9–P8–C10 98°

C6=C7 E: O5 and P8 on opposite sides